Reaction enthalpies from bond strengths, computed (isolated molecules, 298.15 K, bond dissociation enthalpies in kJ/mol, machine-learned potential, ±2 kJ/mol)

N=CCc1cccs1 + Br (hydrogen bromide) → N=CCBr + c1ccsc1 (thiophene); broken C-C in N=CCc1cccs1 407, Br-H in Br (hydrogen bromide) 365; formed C-Br in N=CCBr 248, C-H in c1ccsc1 (thiophene) 493; ΔH 772 - 741 = 31 kJ/mol

N=CCc1ccncc1 + [H][H] (hydrogen) → C=N + Cc1ccncc1; broken C-C in N=CCc1ccncc1 324, H-H in [H][H] (hydrogen) 435; formed C-H in C=N 401, C-H in Cc1ccncc1 380; ΔH 759 - 781 = -22 kJ/mol